Conformers (computed, isolated molecules, atoms numbered as in the SMILES, hydrogens last, from a machine-learned potential, ±0.1 kcal/mol):

CC(=O)[C@@H]1CC(=O)N(Br)C1

{"conformer": "1", "shape": "C1-C2-C4-C5 -59°", "delta_e_kcal_per_mol": 0.00}
{"conformer": "2", "shape": "C1-C2-C4-C5 -173°", "delta_e_kcal_per_mol": 0.16}
{"conformer": "3", "shape": "C1-C2-C4-C5 -75°", "delta_e_kcal_per_mol": 0.72}
{"conformer": "4", "shape": "C1-C2-C4-C5 -168°", "delta_e_kcal_per_mol": 0.98}
{"conformer": "5", "shape": "C1-C2-C4-C5 56°", "delta_e_kcal_per_mol": 1.04}

C=C/C=C(/CC=C)C(=O)c1ccc(F)cc1

{"conformer": "1", "shape": "C1-C2-C3-C4 179°; C3-C4-C5-C6 116°; C4-C5-C6-C7 108°; C3-C4-C8-O9 123°; C4-C8-C10-C11 -13°", "delta_e_kcal_per_mol": 0.00}
{"conformer": "2", "shape": "C1-C2-C3-C4 179°; C3-C4-C5-C6 14°; C4-C5-C6-C7 -116°; C3-C4-C8-O9 123°; C4-C8-C10-C11 -11°", "delta_e_kcal_per_mol": 0.71}
{"conformer": "3", "shape": "C1-C2-C3-C4 -177°; C3-C4-C5-C6 122°; C4-C5-C6-C7 115°; C3-C4-C8-O9 -57°; C4-C8-C10-C11 157°", "delta_e_kcal_per_mol": 0.94}
{"conformer": "4", "shape": "C1-C2-C3-C4 178°; C3-C4-C5-C6 -110°; C4-C5-C6-C7 124°; C3-C4-C8-O9 72°; C4-C8-C10-C11 -165°", "delta_e_kcal_per_mol": 1.89}

C=C/C=C(\CC=C)C(=O)c1ccc(F)cc1

{"conformer": "1", "shape": "C1-C2-C3-C4 179°; C3-C4-C5-C6 87°; C4-C5-C6-C7 -11°; C3-C4-C8-O9 150°; C4-C8-C10-C11 -34°", "delta_e_kcal_per_mol": 0.00}
{"conformer": "2", "shape": "C1-C2-C3-C4 179°; C3-C4-C5-C6 101°; C4-C5-C6-C7 109°; C3-C4-C8-O9 149°; C4-C8-C10-C11 150°", "delta_e_kcal_per_mol": 0.03}
{"conformer": "3", "shape": "C1-C2-C3-C4 180°; C3-C4-C5-C6 92°; C4-C5-C6-C7 113°; C3-C4-C8-O9 150°; C4-C8-C10-C11 149°", "delta_e_kcal_per_mol": 0.09}
{"conformer": "4", "shape": "C1-C2-C3-C4 -178°; C3-C4-C5-C6 -112°; C4-C5-C6-C7 119°; C3-C4-C8-O9 -151°; C4-C8-C10-C11 -150°", "delta_e_kcal_per_mol": 0.11}

C=CC/C=C\O[C@@H](C=C)c1ccc(F)cc1

{"conformer": "1", "shape": "C1-C2-C3-C4 9°; C2-C3-C4-C5 -110°; C4-C5-O6-C7 153°; C5-O6-C7-C8 169°; O6-C7-C8-C9 130°", "delta_e_kcal_per_mol": 0.00}
{"conformer": "2", "shape": "C1-C2-C3-C4 10°; C2-C3-C4-C5 -109°; C4-C5-O6-C7 156°; C5-O6-C7-C8 169°; O6-C7-C8-C9 131°", "delta_e_kcal_per_mol": 0.02}
{"conformer": "3", "shape": "C1-C2-C3-C4 118°; C2-C3-C4-C5 -96°; C4-C5-O6-C7 163°; C5-O6-C7-C8 172°; O6-C7-C8-C9 0°", "delta_e_kcal_per_mol": 0.78}
{"conformer": "4", "shape": "C1-C2-C3-C4 117°; C2-C3-C4-C5 111°; C4-C5-O6-C7 163°; C5-O6-C7-C8 172°; O6-C7-C8-C9 0°", "delta_e_kcal_per_mol": 0.89}
{"conformer": "5", "shape": "C1-C2-C3-C4 -6°; C2-C3-C4-C5 107°; C4-C5-O6-C7 -167°; C5-O6-C7-C8 76°; O6-C7-C8-C9 6°", "delta_e_kcal_per_mol": 0.93}

CC(=O)/C=C/C=C/CO

{"conformer": "1", "shape": "C1-C2-C4-C5 0°; C4-C5-C6-C7 180°; C6-C7-C8-O9 -121°; C7-C8-O9-H19 57°", "delta_e_kcal_per_mol": 0.00}
{"conformer": "2", "shape": "C1-C2-C4-C5 0°; C4-C5-C6-C7 -179°; C6-C7-C8-O9 5°; C7-C8-O9-H19 66°", "delta_e_kcal_per_mol": 0.16}
{"conformer": "3", "shape": "C1-C2-C4-C5 0°; C4-C5-C6-C7 180°; C6-C7-C8-O9 0°; C7-C8-O9-H19 -179°", "delta_e_kcal_per_mol": 0.32}
{"conformer": "4", "shape": "C1-C2-C4-C5 177°; C4-C5-C6-C7 178°; C6-C7-C8-O9 -6°; C7-C8-O9-H19 -66°", "delta_e_kcal_per_mol": 0.37}
{"conformer": "5", "shape": "C1-C2-C4-C5 0°; C4-C5-C6-C7 -180°; C6-C7-C8-O9 128°; C7-C8-O9-H19 171°", "delta_e_kcal_per_mol": 0.95}

CC(=O)/C=C/C=C\CO

{"conformer": "1", "shape": "C1-C2-C4-C5 -1°; C4-C5-C6-C7 180°; C6-C7-C8-O9 -121°; C7-C8-O9-H19 57°", "delta_e_kcal_per_mol": 0.00}
{"conformer": "2", "shape": "C1-C2-C4-C5 179°; C4-C5-C6-C7 -179°; C6-C7-C8-O9 -123°; C7-C8-O9-H19 60°", "delta_e_kcal_per_mol": 0.07}
{"conformer": "3", "shape": "C1-C2-C4-C5 2°; C4-C5-C6-C7 -179°; C6-C7-C8-O9 39°; C7-C8-O9-H19 56°", "delta_e_kcal_per_mol": 0.58}
{"conformer": "4", "shape": "C1-C2-C4-C5 179°; C4-C5-C6-C7 -178°; C6-C7-C8-O9 -141°; C7-C8-O9-H19 -177°", "delta_e_kcal_per_mol": 0.85}